# Vibrations, computed (isolated molecules, harmonic)

## COc1ccnc(S)c1, C6H7NOS

Frequencies (harmonic, cm-1): 103, 160, 182, 220, 249, 279, 326, 424, 452, 459, 558, 622, 725, 740, 836, 846, 879, 930, 986, 1001, 1082, 1099, 1154, 1183, 1217, 1267, 1307, 1343, 1417, 1478, 1508, 1516, 1520, 1611, 1638, 2720, 3031, 3104, 3168, 3184, 3223, 3224
Zero-point energy: 3.284 eV
Entropy at 298.15 K (vibrations below 60 cm^-1 counted as 60): 378.1 J/(mol K)
Rotational constants (GHz): 2.392, 0.987, 0.702

## COc1ccnc(SC)c1, C7H9NOS

Frequencies (harmonic, cm-1): 59, 106, 146, 158, 176, 226, 236, 276, 358, 444, 451, 460, 564, 623, 723, 739, 746, 833, 845, 903, 984, 985, 990, 1000, 1081, 1098, 1148, 1183, 1218, 1268, 1306, 1342, 1359, 1412, 1463, 1477, 1482, 1508, 1516, 1519, 1608, 1639, 3031, 3063, 3103, 3160, 3167, 3168, 3180, 3219, 3223
Zero-point energy: 4.090 eV
Entropy at 298.15 K (vibrations below 60 cm^-1 counted as 60): 412.7 J/(mol K)
Rotational constants (GHz): 2.343, 0.715, 0.551